Reaction thermochemistry, calculated (isolated molecules, 298.15 K, ±0.6 kcal/mol)

reaction: reaction enthalpy (kcal/mol); ΔG (kcal/mol)
ON=Cc1nsnc1O + methane (C) = C=NO + Cc1nsnc1O: 7.8; 4.9
ON=Cn1cc(S)nn1 + hydrogen ([H][H]) = ONCn1cc(S)nn1: -17.4; -9.2